Computed bond strengths (gas phase, 298.15 K, machine-learned potential, ±1.8 kJ/mol):

O=P(O)(O)CCl:

bond,radicals formed,bond dissociation enthalpy (kJ/mol)
O-P,O=[P](O)CCl + [OH],509.2
C-P,O=[P](O)O + [CH2]Cl,360.2
C-Cl,[CH2]P(=O)(O)O + [Cl],334.9
O-H,[O]P(=O)(O)CCl + [H],485.3
C-H,O=P(O)(O)[CH]Cl + [H],403.9

O=P(O)(O)CO:

bond,radicals formed,bond dissociation enthalpy (kJ/mol)
O-P,O=[P](O)CO + [OH],504.5
C-P,O=[P](O)O + [CH2]O,357.5
C-O,[CH2]P(=O)(O)O + [OH],379.8
O-H,[O]P(=O)(O)CO + [H],486.9
C-H,O=P(O)(O)[CH]O + [H],375.8
O-H,[O]CP(=O)(O)O + [H],441.8